Tautomers, calculated (isolated molecules, 298.15 K, ±1.7 to 4 kJ/mol):

| tautomer A | tautomer B | ΔH (A to B) (kJ/mol) | ΔG (A to B) (kJ/mol) |
| --- | --- | --- | --- |
| C#CC1(S(=O)(=O)N=c2cncc(OC)[nH]2)NC(OC)CS1 | C#CC1(S(=O)(=O)Nc2cncc(OC)n2)NC(OC)CS1 | -57 | -56 |
| C[Si](C)(C)C=COC=CO | C[Si](C)(C)C=COCC=O | -24 | -24 |
| COC(O)=CN=C(O)C=C(O)OC | COC(=O)CNC(=O)CC(=O)OC | -205 | -209 |
| COC(=O)CC(=O)NC=C(O)OC | COC(=O)CNC(=O)CC(=O)OC | -87 | -89 |
| COC(=O)CC(O)=NC=C(O)OC | COC(=O)CNC(=O)CC(=O)OC | -137 | -138 |
| COC(=O)C=C(O)NC=C(O)OC | COC(=O)CNC(=O)CC(=O)OC | -137 | -138 |
| OC(=CC(F)(F)F)c1ccccc1 | O=C(CC(F)(F)F)c1ccccc1 | -37 | -37 |
| COC(=O)CN=C(O)c1cccc(C2CC2)c1 | COC(=O)CNC(=O)c1cccc(C2CC2)c1 | -54 | -59 |
| COC(O)=CN=C(O)c1cccc(C2CC2)c1 | COC(=O)CNC(=O)c1cccc(C2CC2)c1 | -144 | -147 |
| COC(O)=CNC(=O)c1cccc(C2CC2)c1 | COC(=O)CNC(=O)c1cccc(C2CC2)c1 | -94 | -98 |
| C=CCS(=O)(=O)NCC(=N)O | C=CCS(=O)(=O)NCC(N)=O | -49 | -50 |
| C=CCS(=O)(=O)NC=C(N)O | C=CCS(=O)(=O)NCC(N)=O | -87 | -87 |
| OC1=CC(C(F)(F)F)CN1Cl | O=C1CC(C(F)(F)F)CN1Cl | -86 | -86 |
| C=C(O)c1c(C)cccc1C#Cc1ccccc1 | CC(=O)c1c(C)cccc1C#Cc1ccccc1 | -47 | -49 |
| CCCC(C)N=C(C)O | CCCC(C)NC(C)=O | -52 | -53 |
| C=C(O)NC(C)CCC | CCCC(C)NC(C)=O | -105 | -109 |
| C#Cc1c[nH]c2c1=CCC(=O)C=2 | C#Cc1c[nH]c2cc(O)ccc12 | -87 | -84 |
| C#CC1=CN=C2CC(=O)CC=C12 | C#Cc1c[nH]c2cc(O)ccc12 | -116 | -114 |
| C#CC1=CN=C2C=C(O)CC=C12 | C#Cc1c[nH]c2cc(O)ccc12 | -117 | -116 |
| C#CC1=CN=C2CC(O)=CC=C12 | C#Cc1c[nH]c2cc(O)ccc12 | -125 | -124 |
| NCc1ccc2c(c1)OC(=S)C2 | NCc1ccc2cc(S)oc2c1 | -1 | -3 |